# Bond dissociation enthalpies (calculated, isolated molecules, 298.15 K, ±1.9 kJ/mol)

## CC(=O)CCCS(C)=O

bond  radicals formed                           bond dissociation enthalpy (kJ/mol)
C-H   [CH2]S(=O)CCCC(C)=O + hydrogen atom, [H]  424
C-H   CC(=O)CC[CH]S(C)=O + hydrogen atom, [H]   414
C-H   CC(=O)C[CH]CS(C)=O + hydrogen atom, [H]   409
C-H   [CH2]C(=O)CCCS(C)=O + hydrogen atom, [H]  408
C-H   CC(=O)[CH]CCS(C)=O + hydrogen atom, [H]   385
C-C   [CH2]CC(C)=O + [CH2]S(C)=O                383
C-C   methyl radical, [CH3] + CS(=O)CCC[C]=O    360
C-C   acetyl radical, C[C]=O + [CH2]CCS(C)=O    358
C-C   [CH2]C(C)=O + [CH2]CS(C)=O                353
C-S   [CH2]CCC(C)=O + C[S]=O                    235
C-S   CC(=O)CCC[S]=O + methyl radical, [CH3]    233

## CC(=O)CCF

bond  radicals formed                     bond dissociation enthalpy (kJ/mol)
C-F   [CH2]CC(C)=O + fluorine atom, [F]   470
C-H   CC(=O)C[CH]F + hydrogen atom, [H]   418
C-H   [CH2]C(=O)CCF + hydrogen atom, [H]  403
C-H   CC(=O)[CH]CF + hydrogen atom, [H]   392
C-C   [CH2]C(C)=O + [CH2]F                360
C-C   methyl radical, [CH3] + O=[C]CCF    357
C-C   acetyl radical, C[C]=O + [CH2]CF    351

## CC(=O)CCO

bond  radicals formed                        bond dissociation enthalpy (kJ/mol)
O-H   CC(=O)CC[O] + hydrogen atom, [H]       451
C-H   [CH2]C(=O)CCO + hydrogen atom, [H]     403
C-O   [CH2]CC(C)=O + hydroxyl radical, [OH]  403
C-H   CC(=O)C[CH]O + hydrogen atom, [H]      396
C-H   CC(=O)[CH]CO + hydrogen atom, [H]      393
C-C   acetyl radical, C[C]=O + [CH2]CO       360
C-C   methyl radical, [CH3] + O=[C]CCO       359
C-C   [CH2]C(C)=O + [CH2]O                   349

## CC(=O)CCOC(C)=O

bond  radicals formed                           bond dissociation enthalpy (kJ/mol)
C-O   CC(=O)CC[O] + acetyl radical, C[C]=O      419
C-H   CC(=O)C[CH]OC(C)=O + hydrogen atom, [H]   413
C-H   [CH2]C(=O)OCCC(C)=O + hydrogen atom, [H]  412
C-H   [CH2]C(=O)CCOC(C)=O + hydrogen atom, [H]  403
C-C   CC(=O)CCO[C]=O + methyl radical, [CH3]    395
C-H   CC(=O)[CH]COC(C)=O + hydrogen atom, [H]   392
C-O   [CH2]CC(C)=O + CC([O])=O                  372
C-C   methyl radical, [CH3] + CC(=O)OCC[C]=O    357
C-C   acetyl radical, C[C]=O + [CH2]COC(C)=O    353
C-C   [CH2]C(C)=O + [CH2]OC(C)=O                351